**Molecules in contact (calculated, isolated molecules, best geometry found, against the relaxed molecules far apart, machine-learned potential, ±0.4 kJ/mol)**

pair	binding energy (kJ/mol)
cyclopentane, C1CCCC1 with ethylene glycol, OCCO	11.0
NC(=O)C1C=C1 with 2-pyridone, O=c1cccc[nH]1	76.5
COC(=O)C=O with N-methylacetamide, CNC(C)=O	29.3
C/N=C(/C)[SiH3] with hydrogen cyanide, C#N	32.1

25
C1CCCC1 and OCCO, binding energy 11.0 kJ/mol
C -1.20 -0.56 1.41
C -1.76 0.01 0.09
C -1.51 1.53 0.15
C -0.34 1.67 1.12
C -0.67 0.65 2.20
H -0.38 -1.26 1.21
H -1.95 -1.12 1.98
H -2.82 -0.21 -0.03
H -1.24 -0.41 -0.77
H -1.31 1.95 -0.84
H -2.38 2.04 0.56
H -0.22 2.69 1.50
H 0.60 1.39 0.63
H -1.46 1.05 2.84
H 0.17 0.41 2.84
O 2.21 -0.66 -0.16
C 1.68 -1.61 -1.09
C 1.68 -0.93 -2.43
O 0.86 0.22 -2.43
H 1.97 -0.93 0.73
H 0.66 -1.88 -0.82
H 2.29 -2.51 -1.12
H 1.28 -1.60 -3.19
H 2.71 -0.67 -2.70
H 1.15 0.75 -1.68

23
NC(=O)C1C=C1 and O=c1cccc[nH]1, binding energy 76.5 kJ/mol
N -1.29 -0.74 -1.39
C -1.83 0.35 -0.84
O -1.25 1.02 0.03
C -3.19 0.77 -1.30
C -4.17 -0.26 -1.82
C -3.63 0.50 -2.72
H -1.80 -1.24 -2.09
H -0.36 -1.06 -1.10
H -3.54 1.65 -0.78
H -4.84 -1.04 -1.53
H -3.51 0.81 -3.74
O 1.27 -1.49 -0.45
C 1.84 -0.84 0.43
C 3.14 -1.17 0.97
C 3.70 -0.40 1.95
C 3.04 0.74 2.46
C 1.82 1.05 1.94
N 1.26 0.28 0.97
H 3.63 -2.04 0.57
H 4.68 -0.67 2.34
H 3.47 1.36 3.23
H 1.23 1.90 2.26
H 0.33 0.54 0.60

22
COC(=O)C=O and CNC(C)=O, binding energy 29.3 kJ/mol
C 1.64 0.84 -2.20
O 1.65 0.70 -0.77
C 2.11 -0.47 -0.35
O 2.50 -1.36 -1.06
C 2.15 -0.59 1.17
O 2.15 0.37 1.90
H 1.06 0.04 -2.65
H 1.19 1.81 -2.39
H 2.65 0.81 -2.59
H 2.24 -1.62 1.51
C -2.17 -0.28 -1.17
N -2.07 0.19 0.20
C -1.14 -0.33 1.03
C -1.10 0.25 2.42
O -0.36 -1.20 0.66
H -2.51 -1.31 -1.21
H -2.88 0.36 -1.70
H -1.20 -0.23 -1.66
H -2.70 0.88 0.54
H -0.19 0.83 2.53
H -1.05 -0.57 3.14
H -1.96 0.88 2.64